Heats of reaction (computed, isolated molecules, 298.15 K, ±3 kJ/mol):

reaction	ΔH (kJ/mol)	ΔG (kJ/mol)
CCc1nc2ccc(C#N)cc2[nH]1 + chlorine, ClCl ⇌ CCc1nc2cc(Cl)c(C#N)cc2[nH]1 + hydrogen chloride, Cl	-112	-110
CC(C)(C)c1nc2ccc(CO)cc2[nH]1 + nitric acid, O[N+](=O)[O-] ⇌ CC(C)(C)c1nc2c([N+](=O)[O-])cc(CO)cc2[nH]1 + water, O	-113	-106
CC(=O)Oc1ncccc1C(C)=O + hydrogen, [H][H] ⇌ CC(=O)Oc1ncccc1C(C)O	-67	-29